Tautomeric equilibria, computed (isolated molecules, 298.15 K, from a machine-learned potential, ±2 kJ/mol)

tautomer A	tautomer B	ΔH (A to B) (kJ/mol)	ΔG (A to B) (kJ/mol)
C=C(O)c1cscc1[N+](=O)[O-]	CC(=O)c1cscc1[N+](=O)[O-]	-41.6	-44.6